Deprotonation enthalpies, calculated (isolated molecules, 298.15 K, machine-learned potential, ±0.02 eV)

**NC1CCCCNC1**

ion formed: atom, deprotonation enthalpy (eV)
NC1CCCC[N-]C1: N, 16.768
[NH-]C1CCCCNC1: N, 17.051

**NC1CCCNCCC1**

NC1CCC[N-]CCC1: N, 16.827
[NH-]C1CCCNCCC1: N, 17.120

**NC1CCCOC1**

[NH-]C1CCCOC1: N, 16.936

**NC1CCCSCC1**

[NH-]C1CCCSCC1: N, 16.803

**NC1CCN1CCO**

NC1CCN1CC[O-]: O, 15.973
[NH-]C1CCN1CCO: N, 16.158